# Computed heats of reaction (isolated molecules, 298.15 K, ±0.03 eV)

reaction: type | ΔH (eV) | ΔG (eV)
- CN(C)CC(O)CC#N + methane, C -> CCC#N + CN(C)CCO: exchange of groups with methane | 0.311 | 0.213
- CN(C)CC(O)CC(C)(C)C -> CN(C)CC=CC(C)(C)C + water, O: loss of water | 0.486 | -0.029
- CN(C)CC(O)CC(N)=O + chlorine, ClCl -> CN(C)CC(O)(Cl)CC(N)=O + hydrogen chloride, Cl: chlorination of a saturated carbon | -1.485 | -1.452
- CN(C)CC(O)CCN + chlorine, ClCl -> CN(C)CC(O)CC(N)Cl + hydrogen chloride, Cl: chlorination of a saturated carbon | -1.472 | -1.433
- CN(C)CC(O)CS(C)(=O)=O -> CN(C)CC(=O)CS(C)(=O)=O + hydrogen, [H][H]: loss of hydrogen from the alcohol | 0.809 | 0.414
- CN(C)CC(O)C[N+](=O)[O-] -> CN(C)CC=C[N+](=O)[O-] + water, O: loss of water | 0.559 | 0.069
- CN(C)CC(O)Cc1ccccc1 + chlorine, ClCl -> CN(C)CC(O)Cc1ccc(Cl)cc1 + hydrogen chloride, Cl: chlorination of the aromatic ring | -1.279 | -1.244
- COC(=O)CC(O)CBr + chlorine, ClCl -> COC(=O)CC(O)C(Cl)Br + hydrogen chloride, Cl: chlorination of a saturated carbon | -1.112 | -1.095